# Isomers, computed (isolated molecules, 298.15 K, ±0.9 kJ/mol)

## CH3NO3

isomer: enthalpy above the lowest of these (kJ/mol)
O=C(O)NO: 0
methyl nitrate (CO[N+](=O)[O-]): 302

## C5H13NO3S

C[S@](=O)C[C@@H](O)[C@H](O)CN: 0
C[S@](=O)C[C@H](O)[C@H](O)CN: 3
C[S@](=O)C[C@H](O)[C@@H](O)CN: 7
C[S@](=O)C[C@@H](O)[C@@H](O)CN: 16